Bonds broken and formed, calculated (gas phase, 298.15 K, bond dissociation enthalpies in kJ/mol, from a machine-learned potential, ±2 kJ/mol):

O=C(O)c1cc(CO)no1 + methane, C -> methanol, CO + Cc1cc(C(=O)O)on1; broken O-C in O=C(O)c1cc(CO)no1 350.3, C-H in methane, C 438.0; formed O-C in methanol, CO 384.1, C-H in Cc1cc(C(=O)O)on1 392.5; ΔH 788.3 - 776.6 = 11.7 kJ/mol

Oc1cscc1-c1ccccc1 + hydrogen fluoride, F -> Fc1cscc1-c1ccccc1 + water, O; broken C-O in Oc1cscc1-c1ccccc1 465.0, F-H in hydrogen fluoride, F 570.3; formed C-F in Fc1cscc1-c1ccccc1 521.4, O-H in water, O 496.4; ΔH 1035.3 - 1017.8 = 17.5 kJ/mol

NCC=CCCCl + chloromethane, CCl -> methane, C + NC(Cl)C=CCCCl; broken H-C in NCC=CCCCl 323.3, C-Cl in chloromethane, CCl 349.7; formed H-C in methane, C 438.0, C-Cl in NC(Cl)C=CCCCl 281.6; ΔH 673.0 - 719.6 = -46.6 kJ/mol

NCC1CCCC(C2CC2)N1 + ammonia, N -> NCN + C1CCC(C2CC2)NC1; broken C-C in NCC1CCCC(C2CC2)N1 323.6, N-H in ammonia, N 448.6; formed C-N in NCN 342.5, C-H in C1CCC(C2CC2)NC1 384.3; ΔH 772.2 - 726.8 = 45.4 kJ/mol